Conformers, calculated (isolated molecules, atoms numbered as in the SMILES, hydrogens last, ±0.004 eV)

Oc1ccnc(O[C@@H]2CCN[C@@H]3NCC[C@@H]32)c1

| conformer | shape | relative energy (eV) |
| --- | --- | --- |
| 1 | H18-O1-C2-C3 -180°; N5-C6-O7-C8 3°; C6-O7-C8-C9 -159°; O7 on C8 equatorial; N13 on C12 equatorial; C15 on C16 axial | 0.000 |
| 2 | H18-O1-C2-C3 0°; N5-C6-O7-C8 -3°; C6-O7-C8-C9 -79°; O7 on C8 equatorial; N13 on C12 equatorial; C15 on C16 axial | 0.028 |
| 3 | H18-O1-C2-C3 -180°; N5-C6-O7-C8 5°; C6-O7-C8-C9 -162°; O7 on C8 equatorial; N13 on C12 equatorial; C15 on C16 axial | 0.030 |
| 4 | H18-O1-C2-C3 0°; N5-C6-O7-C8 4°; C6-O7-C8-C9 -162°; O7 on C8 equatorial; N13 on C12 equatorial; C15 on C16 axial | 0.044 |
| 5 | H18-O1-C2-C3 0°; N5-C6-O7-C8 -1°; C6-O7-C8-C9 -81°; O7 on C8 equatorial; N13 on C12 equatorial; C15 on C16 axial | 0.049 |

Oc1ccnc(O[C@@H]2CCN[C@@H]3NCC[C@H]32)c1

| conformer | shape | relative energy (eV) |
| --- | --- | --- |
| 1 | H18-O1-C2-C3 180°; N5-C6-O7-C8 -2°; C6-O7-C8-C9 -81°; O7 on C8 equatorial; N13 on C12 equatorial; C15 on C16 equatorial | 0.000 |
| 2 | H18-O1-C2-C3 -1°; N5-C6-O7-C8 0°; C6-O7-C8-C9 -81°; O7 on C8 equatorial; N13 on C12 equatorial; C15 on C16 equatorial | 0.014 |
| 3 | H18-O1-C2-C3 -180°; N5-C6-O7-C8 3°; C6-O7-C8-C9 -151°; O7 on C8 equatorial; N13 on C12 equatorial; C15 on C16 equatorial | 0.016 |
| 4 | H18-O1-C2-C3 0°; N5-C6-O7-C8 3°; C6-O7-C8-C9 -151°; O7 on C8 equatorial; N13 on C12 equatorial; C15 on C16 equatorial | 0.030 |

Oc1ccnc(O[C@@H]2CCN[C@H]3NCC[C@@H]32)c1

| conformer | shape | relative energy (eV) |
| --- | --- | --- |
| 1 | H18-O1-C2-C3 179°; N5-C6-O7-C8 2°; C6-O7-C8-C9 -149°; O7 on C8 axial; N13 on C12 equatorial; C15 on C16 equatorial | 0.000 |
| 2 | H18-O1-C2-C3 180°; N5-C6-O7-C8 0°; C6-O7-C8-C9 -153° | 0.200 |
| 3 | H18-O1-C2-C3 -180°; N5-C6-O7-C8 2°; C6-O7-C8-C9 -154° | 0.230 |
| 4 | H18-O1-C2-C3 0°; N5-C6-O7-C8 2°; C6-O7-C8-C9 -154° | 0.243 |
| 5 | H18-O1-C2-C3 180°; N5-C6-O7-C8 -3°; C6-O7-C8-C9 -75° | 0.243 |

Oc1ccnc(O[C@@H]2CCN[C@H]3NCC[C@H]32)c1

| conformer | shape | relative energy (eV) |
| --- | --- | --- |
| 1 | H18-O1-C2-C3 180°; N5-C6-O7-C8 0°; C6-O7-C8-C9 -82°; O7 on C8 equatorial; N13 on C12 axial; C15 on C16 equatorial | 0.000 |
| 2 | H18-O1-C2-C3 0°; N5-C6-O7-C8 -3°; C6-O7-C8-C9 -80°; O7 on C8 axial; N13 on C12 equatorial; C15 on C16 axial | 0.009 |
| 3 | H18-O1-C2-C3 -1°; N5-C6-O7-C8 0°; C6-O7-C8-C9 -83°; O7 on C8 equatorial; N13 on C12 axial; C15 on C16 equatorial | 0.013 |
| 4 | H18-O1-C2-C3 -180°; N5-C6-O7-C8 1°; C6-O7-C8-C9 63°; O7 on C8 equatorial; N13 on C12 axial; C15 on C16 equatorial | 0.126 |
| 5 | H18-O1-C2-C3 0°; N5-C6-O7-C8 1°; C6-O7-C8-C9 64°; O7 on C8 equatorial; N13 on C12 axial; C15 on C16 equatorial | 0.143 |

C=C[C@@H](S/C=C/C(F)F)c1ccccc1

| conformer | shape | relative energy (eV) |
| --- | --- | --- |
| 1 | C1-C2-C3-S4 116°; C2-C3-S4-C5 -61°; C3-S4-C5-C6 -162°; C5-C6-C7-F8 119°; C2-C3-C10-C11 -63° | 0.000 |
| 2 | C1-C2-C3-S4 -125°; C2-C3-S4-C5 -170°; C3-S4-C5-C6 177°; C5-C6-C7-F8 125°; C2-C3-C10-C11 107° | 0.047 |
| 3 | C1-C2-C3-S4 118°; C2-C3-S4-C5 74°; C3-S4-C5-C6 -154°; C5-C6-C7-F8 120°; C2-C3-C10-C11 1° | 0.047 |
| 4 | C1-C2-C3-S4 110°; C2-C3-S4-C5 173°; C3-S4-C5-C6 154°; C5-C6-C7-F8 -2°; C2-C3-C10-C11 -63° | 0.051 |
| 5 | C1-C2-C3-S4 108°; C2-C3-S4-C5 174°; C3-S4-C5-C6 -165°; C5-C6-C7-F8 124°; C2-C3-C10-C11 115° | 0.058 |

C=C[C@@H](S/C=C\C(F)F)c1ccccc1

| conformer | shape | relative energy (eV) |
| --- | --- | --- |
| 1 | C1-C2-C3-S4 110°; C2-C3-S4-C5 174°; C3-S4-C5-C6 150°; C5-C6-C7-F8 102°; C2-C3-C10-C11 -62° | 0.000 |
| 2 | C1-C2-C3-S4 116°; C2-C3-S4-C5 -61°; C3-S4-C5-C6 -180°; C5-C6-C7-F8 -128°; C2-C3-C10-C11 119° | 0.003 |
| 3 | C1-C2-C3-S4 -6°; C2-C3-S4-C5 -70°; C3-S4-C5-C6 -161°; C5-C6-C7-F8 -103°; C2-C3-C10-C11 135° | 0.025 |
| 4 | C1-C2-C3-S4 2°; C2-C3-S4-C5 75°; C3-S4-C5-C6 156°; C5-C6-C7-F8 -141°; C2-C3-C10-C11 156° | 0.033 |
| 5 | C1-C2-C3-S4 1°; C2-C3-S4-C5 72°; C3-S4-C5-C6 173°; C5-C6-C7-F8 114°; C2-C3-C10-C11 -26° | 0.041 |